## Enthalpies of homolysis of C=C(C)CC(N=O)P(C)C (calculated, gas phase, 298.15 K, from a machine-learned potential, ±2 kJ/mol)

| bond | radicals formed | enthalpy of homolysis (kJ/mol) |
| --- | --- | --- |
| C-H | [CH]=C(C)CC(N=O)P(C)C + hydrogen atom ([H]) | 468.3 |
| C-C | C=[C]CC(N=O)P(C)C + methyl radical ([CH3]) | 416.8 |
| C-H | [CH2]P(C)C(CC(=C)C)N=O + hydrogen atom ([H]) | 407.6 |
| C-C | C=[C]C + [CH2]C(N=O)P(C)C | 406.6 |
| C-H | [CH2]C(=C)CC(N=O)P(C)C + hydrogen atom ([H]) | 370.7 |
| C-H | C=C(C)[CH]C(N=O)P(C)C + hydrogen atom ([H]) | 360.2 |
| C-P | C=C(C)CC(N=O)[P]C + methyl radical ([CH3]) | 311.7 |
| C-H | C=C(C)C[C](N=O)P(C)C + hydrogen atom ([H]) | 281.3 |
| C-C | [CH2]C(=C)C + CP(C)[CH]N=O | 188.8 |
| C-P | C=C(C)C[CH]N=O + C[P]C | 178.4 |
| C-N | C=C(C)C[CH]P(C)C + [N]=O | 154.4 |